Calculated bond strengths of C=CCC1=CC2CCC1C2 (gas phase, 298.15 K, machine-learned potential, ±2 kJ/mol):

bond	radicals formed	bond dissociation enthalpy (kJ/mol)
C-C	[CH]=C + [CH2]C1=CC2CCC1C2	353
C-C	[CH2]C=C + [C]1=CC2CCC1C2	381
C-H	[CH]=CCC1=CC2CCC1C2 + [H]	465
C-H	C=[C]CC1=CC2CCC1C2 + [H]	452
C-H	C=C[CH]C1=CC2CCC1C2 + [H]	317
C-H	C=CCC1=[C]C2CCC1C2 + [H]	477
C-H	C=CCC1=C[C]2CCC1C2 + [H]	452
C-H	C=CCC1=CC2[CH]CC1C2 + [H]	415
C-H	C=CCC1=CC2C[CH]C1C2 + [H]	415
C-H	C=CCC1=CC2CC[C]1C2 + [H]	453
C-H	C=CCC1=CC2[CH]C1CC2 + [H]	438